A distorted molecule, calculated positions (Å) and forces (kJ/mol/Å, ±0.9). Atoms in the order of the SMILES, hydrogens last

C=C[C@@H]1CC[C@H](c2ccc([N+](=O)[O-])cc2)C1

Energy above the relaxed shape: 688.5 kJ/mol

atom x y z Fx Fy Fz
C1 -2.855 1.403 -3.883 715.3 -2782.8 -233.1
C2 -1.825 0.651 -3.271 -207.5 223.0 -154.0
C3 -1.018 1.213 -2.200 -32.4 -200.4 173.0
C4 0.559 1.230 -2.509 -446.2 -453.3 684.2
C5 1.004 1.206 -0.971 293.1 239.4 -98.8
C6 -0.094 0.729 -0.012 35.5 261.4 39.1
C7 0.382 -0.080 1.182 189.8 -233.1 -575.8
C8 0.280 0.332 2.393 -218.6 440.4 605.8
C9 0.689 -0.454 3.496 6.8 -43.4 -320.3
C10 1.192 -1.656 3.172 71.0 -296.6 8.2
N11 1.627 -2.569 4.287 -26.6 429.3 103.0
O12 1.624 -2.021 5.430 -0.8 -183.6 -139.6
O13 2.091 -3.607 3.953 58.1 -215.3 63.9
C14 1.372 -2.243 1.882 88.1 187.2 67.4
C15 1.128 -1.329 0.875 -204.0 242.4 717.3
C16 -1.179 0.200 -0.906 -160.6 473.4 89.8
H17 -3.041 2.177 -3.879 -529.3 2302.6 112.3
H18 -3.310 0.749 -4.755 47.0 163.4 170.9
H19 -1.486 -0.373 -3.521 -97.1 57.1 -38.1
H20 -1.533 2.101 -1.833 79.5 60.9 -16.7
H21 0.692 1.985 -3.074 176.6 510.4 -352.0
H22 0.685 0.283 -2.987 67.0 -47.4 -35.7
H23 1.527 2.250 -0.650 -165.8 -196.6 -64.3
H24 1.869 0.606 -0.891 96.4 -110.1 3.3
H25 -0.415 1.736 0.338 -40.0 -82.7 49.4
H26 -0.260 1.393 2.678 135.3 -263.1 -95.4
H27 0.650 -0.252 4.484 -36.3 114.8 267.4
H28 1.910 -3.203 1.811 -74.5 62.7 -25.0
H29 1.008 -1.634 -0.002 -3.5 -231.3 -742.5
H30 -0.909 -0.741 -1.111 22.2 -367.5 -124.1
H31 -2.200 0.328 -0.349 161.5 -61.1 -140.0

Bond to hydrogen, length, relaxed length, force on H away from its neighbour:
C1–H17 0.796 1.082 2363.1
C1–H18 1.181 1.079 -234.7
C2–H19 1.107 1.087 -73.9
C3–H20 1.090 1.095 6.4
C4–H21 0.952 1.088 638.1
C4–H22 1.068 1.093 65.9
C5–H23 1.211 1.089 -258.1
C5–H24 1.056 1.090 141.8
C6–H25 1.113 1.092 -47.7
C8–H26 1.224 1.082 -309.9
C9–H27 1.009 1.078 286.2
C14–H28 1.103 1.079 -89.3
C15–H29 0.936 1.082 771.3
C16–H30 1.000 1.095 377.2
C16–H31 1.170 1.089 -214.3